**Geometry and vibrations of C#C[C@H]1CC[C@@H](N(C)c2nnno2)[C@@H](CCO)N1C(=O)OC, C13H19N5O4, calculated (isolated molecules, Å, at the energy minimum)**

41
C#C[C@H]1CC[C@@H](N(C)c2nnno2)[C@@H](CCO)N1C(=O)OC C13H19N5O4
C -1.3183 0.2905 -3.6746
C -1.4421 -0.1054 -2.5436
C -1.5667 -0.6194 -1.1743
C -0.7103 -1.8754 -0.9771
C -0.5678 -2.1719 0.5048
C 0.1384 -1.0278 1.2564
N 1.4688 -1.3514 1.7734
C 1.9388 -0.5368 2.8892
C 2.4237 -1.9636 1.0573
N 3.7038 -2.0174 1.3841
N 4.2557 -2.7665 0.3924
N 3.4510 -3.1389 -0.4745
O 2.1437 -2.6029 -0.0644
C 0.1070 0.3162 0.4732
C 1.2679 0.6121 -0.4891
C 1.6297 2.0930 -0.5165
O 0.6014 2.9260 -1.0053
N -1.2041 0.3862 -0.1645
C -1.9736 1.4871 0.0268
O -1.6539 2.4520 0.7016
O -3.1460 1.3895 -0.6123
C -3.9737 2.5529 -0.5042
H -1.2115 0.6563 -4.6657
H -2.6104 -0.8824 -1.0024
H -1.1985 -2.6986 -1.4961
H 0.2664 -1.7446 -1.4365
H -1.5636 -2.2862 0.9360
H -0.0470 -3.1117 0.6650
H -0.4433 -0.8395 2.1588
H 2.7587 -1.0448 3.3851
H 2.2884 0.4420 2.5536
H 1.1138 -0.4041 3.5843
H 0.1006 1.1083 1.2216
H 2.1655 0.0750 -0.1770
H 1.0266 0.2844 -1.4994
H 2.4824 2.2372 -1.1785
H 1.9374 2.4076 0.4884
H -0.0891 2.9880 -0.3339
H -4.2575 2.7213 0.5308
H -3.4472 3.4248 -0.8812
H -4.8451 2.3387 -1.1120

Vibrational wavenumbers, cm⁻¹: 38, 43, 46, 60, 68, 84, 93, 116, 126, 131, 133, 164, 172, 186, 198, 212, 225, 258, 263, 276, 321, 332, 342, 362, 392, 435, 460, 484, 501, 506, 534, 582, 611, 618, 650, 656, 661, 672, 698, 748, 769, 791, 798, 821, 868, 898, 918, 972, 981, 1000, 1011, 1018, 1039, 1050, 1057, 1100, 1108, 1112, 1125, 1155, 1159, 1162, 1189, 1199, 1204, 1225, 1226, 1233, 1271, 1290, 1301, 1323, 1336, 1363, 1364, 1371, 1379, 1391, 1400, 1409, 1418, 1438, 1444, 1450, 1460, 1464, 1471, 1496, 1497, 1498, 1501, 1509, 1511, 1512, 1517, 1645, 1734, 2175, 2988, 3032, 3047, 3058, 3065, 3069, 3070, 3082, 3083, 3094, 3116, 3119, 3131, 3138, 3155, 3171, 3181, 3461, 3725
Zero-point energy: 875 kJ/mol
Entropy at 298.15 K (vibrations below 60 cm^-1 counted as 60): 641.2 J/(mol K)
Rotational constants (GHz): 0.522, 0.192, 0.181